# Conformers, computed (gas phase, atoms numbered as in the SMILES, hydrogens last, machine-learned potential, ±0.1 kcal/mol)

## CP(C)[C@@H]1CC[C@H](c2cccs2)C1

conformer	shape	relative energy (kcal/mol)
1	C1-P2-C4-C5 -174°; C6-C7-C8-C9 124°	0.00
2	C1-P2-C4-C5 -74°; C6-C7-C8-C9 -89°	0.52
3	C1-P2-C4-C5 -72°; C6-C7-C8-C9 125°	0.72
4	C1-P2-C4-C5 167°; C6-C7-C8-C9 127°	0.85
5	C1-P2-C4-C5 -55°; C6-C7-C8-C9 125°	0.90

## OCc1cc(Cl)nnc1/C=N/c1ncccn1

conformer	shape	relative energy (kcal/mol)
1	H18-O1-C2-C3 78°; O1-C2-C3-C4 112°; N8-C9-C10-N11 -171°; C10-N11-C12-N13 29°; hydrogen bond O1-H···N11 1.98 Å	0.00
2	H18-O1-C2-C3 78°; O1-C2-C3-C4 110°; N8-C9-C10-N11 -167°; C10-N11-C12-N13 157°; hydrogen bond O1-H···N11 1.97 Å	0.39
3	H18-O1-C2-C3 -179°; O1-C2-C3-C4 0°; N8-C9-C10-N11 180°; C10-N11-C12-N13 146°	2.02

## OCc1cc(Cl)nnc1/C=N\c1ncccn1

conformer	shape	relative energy (kcal/mol)
1	H18-O1-C2-C3 -51°; O1-C2-C3-C4 -86°; N8-C9-C10-N11 74°; C10-N11-C12-N13 63°; hydrogen bond O1-H···N13 1.94 Å	0.00
2	H18-O1-C2-C3 -41°; O1-C2-C3-C4 146°; N8-C9-C10-N11 -70°; C10-N11-C12-N13 125°; hydrogen bond O1-H···N17 2.00 Å	1.23
3	H18-O1-C2-C3 -87°; O1-C2-C3-C4 -167°; N8-C9-C10-N11 -107°; C10-N11-C12-N13 -89°; hydrogen bond O1-H···N13 1.99 Å	1.67